Reaction thermochemistry (calculated, gas phase, 298.15 K, machine-learned potential, ±1 kcal/mol)

reaction                                                                               reaction enthalpy (kcal/mol)
COC(=O)c1cccc(S(=O)(=O)NCC(N)=O)c1 + ClCl → COC(=O)c1cccc(S(=O)(=O)NCC(N)=O)c1Cl + Cl  -19.8
COC(=O)c1cccc(S(=O)(=O)NCCl)c1 + ClCl → COC(=O)c1cccc(S(=O)(=O)NC(Cl)Cl)c1 + Cl        -24.6